Computed vibrations (gas phase, harmonic):

C[Si](C)(C)[C@@H]1NCC[C@@H]2N[C@@H](OC(=O)c3ccccc3)CC[C@@H]21, C18H28N2O2Si:

Vibrational wavenumbers, cm⁻¹: 23, 28, 36, 57, 62, 86, 89, 116, 142, 145, 147, 162, 163, 172, 187, 188, 201, 217, 227, 249, 275, 295, 319, 344, 351, 364, 399, 411, 440, 456, 485, 508, 547, 555, 618, 624, 630, 656, 679, 688, 698, 699, 703, 722, 747, 759, 778, 791, 802, 813, 821, 856, 861, 864, 869, 875, 878, 905, 926, 959, 960, 989, 992, 1002, 1014, 1017, 1029, 1044, 1048, 1065, 1074, 1094, 1098, 1135, 1146, 1150, 1173, 1175, 1180, 1192, 1195, 1212, 1237, 1258, 1283, 1285, 1287, 1294, 1304, 1313, 1328, 1336, 1346, 1349, 1351, 1362, 1366, 1382, 1397, 1402, 1410, 1429, 1457, 1461, 1463, 1469, 1472, 1479, 1481, 1485, 1488, 1490, 1497, 1503, 1508, 1530, 1633, 1652, 1769, 2962, 3013, 3019, 3022, 3024, 3024, 3027, 3027, 3027, 3031, 3048, 3070, 3083, 3086, 3104, 3104, 3108, 3110, 3111, 3117, 3117, 3184, 3195, 3205, 3214, 3220, 3504, 3505
Zero-point energy: 1151.2 kJ/mol
Entropy at 298.15 K (vibrations below 60 cm^-1 counted as 60): 676.5 J/(mol K)
Rotational constants (GHz): 0.647, 0.088, 0.085

C[Si](C)(C)[C@@H]1NCC[C@@H]2N[C@@H](OC(=O)c3ccccc3)CC[C@H]21, C18H28N2O2Si:

Vibrational wavenumbers, cm⁻¹: 18, 26, 30, 33, 68, 87, 99, 111, 121, 141, 150, 161, 163, 175, 192, 204, 211, 215, 240, 254, 293, 308, 329, 335, 359, 393, 411, 425, 437, 448, 478, 499, 503, 546, 558, 624, 630, 677, 682, 696, 698, 702, 715, 729, 739, 768, 772, 794, 800, 825, 836, 848, 857, 864, 867, 872, 878, 886, 911, 936, 959, 965, 992, 1001, 1014, 1018, 1026, 1039, 1046, 1076, 1096, 1103, 1114, 1116, 1134, 1147, 1160, 1175, 1190, 1192, 1195, 1208, 1228, 1256, 1280, 1288, 1290, 1297, 1312, 1319, 1325, 1336, 1341, 1348, 1357, 1371, 1381, 1384, 1389, 1395, 1409, 1430, 1454, 1456, 1460, 1467, 1470, 1475, 1481, 1484, 1485, 1495, 1497, 1501, 1514, 1529, 1632, 1651, 1754, 2927, 2964, 2990, 3018, 3023, 3025, 3027, 3029, 3030, 3053, 3066, 3087, 3090, 3102, 3102, 3105, 3108, 3109, 3114, 3125, 3126, 3184, 3195, 3204, 3213, 3218, 3482, 3544
Zero-point energy: 1150.8 kJ/mol
Entropy at 298.15 K (vibrations below 60 cm^-1 counted as 60): 673.5 J/(mol K)
Rotational constants (GHz): 0.425, 0.117, 0.110

C[Si](C)(C)[C@@H]1NCC[C@@H]2N[C@H](OC(=O)c3ccccc3)CC[C@@H]21, C18H28N2O2Si:

Vibrational wavenumbers, cm⁻¹: 21, 29, 32, 54, 70, 87, 98, 129, 140, 145, 152, 160, 166, 180, 188, 194, 205, 224, 230, 250, 285, 308, 319, 343, 369, 385, 390, 411, 446, 461, 490, 509, 551, 576, 620, 624, 632, 675, 679, 696, 698, 703, 708, 727, 737, 754, 761, 775, 793, 810, 824, 843, 861, 862, 864, 868, 875, 888, 905, 924, 959, 977, 979, 996, 1002, 1015, 1018, 1026, 1046, 1057, 1070, 1095, 1097, 1128, 1132, 1151, 1168, 1175, 1178, 1192, 1210, 1214, 1226, 1256, 1282, 1285, 1287, 1294, 1308, 1315, 1325, 1336, 1343, 1347, 1354, 1368, 1380, 1387, 1396, 1398, 1412, 1436, 1457, 1461, 1463, 1469, 1472, 1479, 1482, 1484, 1485, 1492, 1498, 1508, 1521, 1529, 1632, 1651, 1752, 2961, 3005, 3016, 3021, 3025, 3026, 3027, 3028, 3038, 3052, 3079, 3085, 3094, 3104, 3104, 3106, 3108, 3110, 3113, 3118, 3118, 3183, 3194, 3203, 3212, 3215, 3499, 3562
Zero-point energy: 1151.8 kJ/mol
Entropy at 298.15 K (vibrations below 60 cm^-1 counted as 60): 670.0 J/(mol K)
Rotational constants (GHz): 0.484, 0.121, 0.113

C[Si](C)(C)[C@@H]1NCC[C@H]2N[C@@H](OC(=O)c3ccccc3)CC[C@H]12, C18H28N2O2Si:

Vibrational wavenumbers, cm⁻¹: 23, 29, 34, 48, 72, 81, 95, 140, 144, 150, 159, 166, 177, 185, 199, 205, 218, 222, 222, 236, 268, 292, 307, 356, 363, 398, 411, 422, 436, 450, 477, 504, 532, 557, 575, 613, 624, 662, 680, 684, 691, 698, 699, 705, 722, 769, 776, 801, 813, 821, 845, 856, 863, 866, 869, 875, 881, 904, 928, 955, 961, 992, 1002, 1015, 1017, 1022, 1028, 1042, 1050, 1078, 1094, 1098, 1129, 1139, 1145, 1156, 1167, 1175, 1180, 1194, 1200, 1221, 1230, 1259, 1283, 1288, 1289, 1296, 1307, 1318, 1328, 1333, 1336, 1349, 1356, 1360, 1377, 1380, 1389, 1392, 1413, 1431, 1454, 1455, 1461, 1467, 1471, 1476, 1482, 1485, 1486, 1492, 1497, 1498, 1501, 1530, 1633, 1652, 1770, 2946, 2975, 2992, 2998, 3018, 3023, 3025, 3026, 3027, 3029, 3051, 3067, 3076, 3087, 3101, 3103, 3111, 3114, 3115, 3118, 3121, 3184, 3195, 3205, 3214, 3220, 3478, 3500
Zero-point energy: 1151.4 kJ/mol
Entropy at 298.15 K (vibrations below 60 cm^-1 counted as 60): 669.3 J/(mol K)
Rotational constants (GHz): 0.658, 0.093, 0.086

CC[C@@H]1C(=O)NC(=O)[C@@H]1B(O)O, C6H10BNO4:

Vibrational wavenumbers, cm⁻¹: 49, 75, 111, 143, 157, 186, 209, 267, 309, 350, 380, 411, 466, 543, 563, 616, 628, 648, 668, 704, 766, 773, 790, 823, 873, 906, 970, 1011, 1038, 1068, 1102, 1130, 1149, 1178, 1228, 1231, 1273, 1309, 1345, 1366, 1380, 1388, 1398, 1429, 1450, 1497, 1506, 1515, 1773, 1833, 3008, 3034, 3065, 3095, 3098, 3120, 3128, 3623, 3674, 3845
Zero-point energy: 458.6 kJ/mol
Entropy at 298.15 K (vibrations below 60 cm^-1 counted as 60): 439.5 J/(mol K)
Rotational constants (GHz): 1.338, 0.845, 0.621

C[Si](C)(CC(=O)Oc1cccnn1)[C@@H]1C[C@@]2(NO)O[C@H](O)C[C@H]12, C14H21N3O5Si:

Vibrational wavenumbers, cm⁻¹: 23, 28, 42, 50, 78, 86, 98, 106, 117, 135, 150, 175, 178, 186, 196, 220, 231, 237, 251, 259, 282, 337, 361, 375, 391, 396, 414, 449, 468, 510, 513, 528, 536, 584, 605, 615, 635, 638, 651, 697, 702, 711, 724, 732, 760, 766, 772, 785, 805, 819, 830, 852, 859, 867, 884, 892, 917, 924, 941, 952, 998, 1008, 1028, 1037, 1043, 1065, 1071, 1090, 1103, 1107, 1112, 1133, 1139, 1161, 1182, 1194, 1205, 1208, 1229, 1232, 1267, 1271, 1282, 1294, 1297, 1299, 1314, 1341, 1359, 1420, 1420, 1448, 1452, 1459, 1464, 1466, 1470, 1471, 1478, 1481, 1504, 1511, 1606, 1625, 1807, 2999, 3028, 3030, 3066, 3069, 3070, 3086, 3102, 3105, 3108, 3130, 3136, 3140, 3144, 3167, 3198, 3212, 3226, 3453, 3659, 3833
Zero-point energy: 923.7 kJ/mol
Entropy at 298.15 K (vibrations below 60 cm^-1 counted as 60): 659.1 J/(mol K)
Rotational constants (GHz): 0.353, 0.194, 0.146